House cut from zinc sulfide, Zn15S15, heated, 1.5 ps at each temperature, computed

temperature (K): 300, 700, 1100, 1600, 2200
bonds left from before heating: 98%, 87%, 81%, 77%, 57%
pieces: 1, 1, 1, 1, 1
outcome: bends but holds, bends but holds, rearranges, rearranges, loses its order